Effects of one substituent, calculated (gas phase, 298.15 K, machine-learned potential, ±2 kJ/mol)

**Esterification with methanol with CO**

substituent: molecule; product; reaction enthalpy (kJ/mol)
- bromo: O=C(O)N(F)Br; COC(=O)N(F)Br + O; -23.9
- phenoxy: O=C(O)N(F)Oc1ccccc1; COC(=O)N(F)Oc1ccccc1 + O; -21.4
- H: O=C(O)NF; COC(=O)NF + O; -21.2
- isopropyl: CC(C)N(F)C(=O)O; COC(=O)N(F)C(C)C + O; -20.2
- silyl: O=C(O)N(F)[SiH3]; COC(=O)N(F)[SiH3] + O; -19.8
- 2-furyl: O=C(O)N(F)c1ccco1; COC(=O)N(F)c1ccco1 + O; -19.1
- acetyl: CC(=O)N(F)C(=O)O; COC(=O)N(F)C(C)=O + O; -5.1

**Proton affinity**

substituent: molecule; product; proton affinity (kJ/mol)
- cyano: N#CC(O)NC(=O)c1ccccc1; N#CC(O)NC(=[OH+])c1ccccc1; 849.1
- carboxy: O=C(NC(O)C(=O)O)c1ccccc1; O=C(O)C(O)NC(=[OH+])c1ccccc1; 868.1
- chloro: O=C(NC(O)Cl)c1ccccc1; OC(Cl)NC(=[OH+])c1ccccc1; 872.2
- trifluoromethyl: O=C(NC(O)C(F)(F)F)c1ccccc1; OC(NC(=[OH+])c1ccccc1)C(F)(F)F; 872.8
- fluoro: O=C(NC(O)F)c1ccccc1; OC(F)NC(=[OH+])c1ccccc1; 877.6
- formyl: O=CC(O)NC(=O)c1ccccc1; O=CC(O)NC(=[OH+])c1ccccc1; 878.9
- H: O=C(NCO)c1ccccc1; OCNC(=[OH+])c1ccccc1; 885.1
- acetyl: CC(=O)C(O)NC(=O)c1ccccc1; CC(=O)C(O)NC(=[OH+])c1ccccc1; 889.6
- hydroxy: O=C(NC(O)O)c1ccccc1; OC(O)NC(=[OH+])c1ccccc1; 890.4
- amino: NC(O)NC(=O)c1ccccc1; NC(O)NC(=[OH+])c1ccccc1; 891.7
- vinyl: C=CC(O)NC(=O)c1ccccc1; C=CC(O)NC(=[OH+])c1ccccc1; 894.7
- phenyl: O=C(NC(O)c1ccccc1)c1ccccc1; OC(NC(=[OH+])c1ccccc1)c1ccccc1; 900.6
- cyclopropyl: O=C(NC(O)C1CC1)c1ccccc1; OC(NC(=[OH+])c1ccccc1)C1CC1; 900.9
- benzyl: O=C(NC(O)Cc1ccccc1)c1ccccc1; OC(Cc1ccccc1)NC(=[OH+])c1ccccc1; 904.7
- methyl: CC(O)NC(=O)c1ccccc1; CC(O)NC(=[OH+])c1ccccc1; 906.2
- methylthio: CSC(O)NC(=O)c1ccccc1; CSC(O)NC(=[OH+])c1ccccc1; 908.2
- acetoxy: CC(=O)OC(O)NC(=O)c1ccccc1; CC(=O)OC(O)NC(=[OH+])c1ccccc1; 915.4
- tert-butyl: CC(C)(C)C(O)NC(=O)c1ccccc1; CC(C)(C)C(O)NC(=[OH+])c1ccccc1; 918.4
- acetamido: CC(=O)NC(O)NC(=O)c1ccccc1; CC(=O)NC(O)NC(=[OH+])c1ccccc1; 937.1
- dimethylamino: CN(C)C(O)NC(=O)c1ccccc1; CN(C)C(O)NC(=[OH+])c1ccccc1; 944.9

- 4-nitrophenyl: CC(C)CSSCc1ccc([N+](=O)[O-])cc1; CC(C)C[SH+]SCc1ccc([N+](=O)[O-])cc1; 812.7
- methylsulfonyl: CC(C)CSSCS(C)(=O)=O; CC(C)C[SH+]SCS(C)(=O)=O; 819.2
- H: CSSCC(C)C; CS[SH+]CC(C)C; 820.9
- carboxy: CC(C)CSSCC(=O)O; CC(C)C[SH+]SCC(=O)O; 834.4
- propynyl: CC#CCSSCC(C)C; CC#CCS[SH+]CC(C)C; 834.4
- 2-thienyl: CC(C)CSSCc1cccs1; CC(C)C[SH+]SCc1cccs1; 840.5